**Computed proton affinities (isolated molecules, 298.15 K, from a machine-learned potential, ±2 kJ/mol)**

OC(O)(Br)CCCl:

ion formed          atom  proton affinity (kJ/mol)
OC([OH2+])(Br)CCCl  O     765

OC(O)(Br)COc1ccccc1:

ion formed                atom  proton affinity (kJ/mol)
OC(O)(Br)C[OH+]c1ccccc1   O     794
OC([OH2+])(Br)COc1ccccc1  O     766